## Electron affinities of radicals (computed, gas phase, 298.15 K, machine-learned potential, ±1.9 kJ/mol)

radical: anion; electron affinity (kJ/mol)
- Cc1c[nH]c(C[NH])n1: Cc1c[nH]c(C[NH-])n1; 132.8
- COCN(C)C(=O)[CH]F: COCN(C)C(=O)[CH-]F; 166.0
- [CH2]C(=O)NCC=[N+]=[N-]: [CH2-]C(=O)NCC=[N+]=[N-]; 175.2
- CCC(=O)O[CH]C=O: CCC(=O)O[CH-]C=O; 188.2
- C[CH]C(=O)OCC=O: C[CH-]C(=O)OCC=O; 188.2
- [CH2]C(=O)OCO[N+](=O)[O-]: [CH2-]C(=O)OCO[N+](=O)[O-]; 233.3
- C=CC(Cl)C[O]: C=CC(Cl)C[O-]; 233.3
- COC([O])CCN: COC([O-])CCN; 241.6
- CC(=O)[N]CC=[N+]=[N-]: CC(=O)[N-]CC=[N+]=[N-]; 280.8
- C=C(C)C=CC([NH])=O: C=C(C)C=CC([NH-])=O; 286.0
- [O]C1=CC(=O)C=CC1=O: O=C1C=CC(=O)C([O-])=C1; 332.5